Bond dissociation enthalpy by substituent, computed (isolated molecules, 298.15 K, ±2 kJ/mol)

substituent: molecule; product; bond dissociation enthalpy (kJ/mol)
chloro: N=C(CCl)OCC(=O)O; N=C([CH]Cl)OCC(=O)O + [H]; 385
cyanomethyl: N#CCCC(=N)OCC(=O)O; N#CC[CH]C(=N)OCC(=O)O + [H]; 420
cyclobutyl: N=C(CC1CCC1)OCC(=O)O; N=C([CH]C1CCC1)OCC(=O)O + [H]; 388
H: CC(=N)OCC(=O)O; [CH2]C(=N)OCC(=O)O + [H]; 407
allyl: C=CCCC(=N)OCC(=O)O; C=CC[CH]C(=N)OCC(=O)O + [H]; 395
methoxymethyl: COCCC(=N)OCC(=O)O; COC[CH]C(=N)OCC(=O)O + [H]; 399